**Conformers, computed (isolated molecules, atoms numbered as in the SMILES, hydrogens last, machine-learned potential, ±0.1 kcal/mol)**

CC(=O)c1ncc(S(=O)(=O)[C@@]2(S)CO[C@H]3[C@@H](O)[C@@H](C)[C@H]4CC[C@@]432)[nH]1:

conformer  shape                                                                                                                              energy above the lowest (kcal/mol)
1          C1-C2-C4-N5 -1°; C6-C7-S8-O9 12°; C7-S8-C11-S12 -73°; S8-C11-S12-H29 148°; C15-C16-O17-H34 -6°; hydrogen bond O17-H···O14 1.97 Å   0.00
2          C1-C2-C4-N5 -3°; C6-C7-S8-O9 139°; C7-S8-C11-S12 -73°; S8-C11-S12-H29 148°; C15-C16-O17-H34 -8°; hydrogen bond O17-H···O14 1.98 Å  0.04
3          C1-C2-C4-N5 0°; C6-C7-S8-O9 -167°; C7-S8-C11-S12 -69°; S8-C11-S12-H29 -47°; C15-C16-O17-H34 -6°; hydrogen bond O17-H···O14 1.97 Å  0.68
4          C1-C2-C4-N5 1°; C6-C7-S8-O9 -34°; C7-S8-C11-S12 -73°; S8-C11-S12-H29 151°; C15-C16-O17-H34 -6°; hydrogen bond O17-H···O14 1.97 Å   0.94
5          C1-C2-C4-N5 1°; C6-C7-S8-O9 -126°; C7-S8-C11-S12 51°; S8-C11-S12-H29 73°; C15-C16-O17-H34 -2°; hydrogen bond O17-H···O14 1.96 Å    1.70

N#CC[C@@](O)(C#N)COc1ccccc1:

conformer  shape                                                                                          energy above the lowest (kcal/mol)
1          C2-C3-C4-O5 65°; C3-C4-O5-H18 -167°; C3-C4-C8-O9 176°; C4-C8-O9-C10 -178°; C8-O9-C10-C11 2°    0.00
2          C2-C3-C4-O5 174°; C3-C4-O5-H18 -169°; C3-C4-C8-O9 171°; C4-C8-O9-C10 -179°; C8-O9-C10-C11 -1°  0.10
3          C2-C3-C4-O5 -55°; C3-C4-O5-H18 63°; C3-C4-C8-O9 -55°; C4-C8-O9-C10 -179°; C8-O9-C10-C11 179°   0.66
4          C2-C3-C4-O5 59°; C3-C4-O5-H18 68°; C3-C4-C8-O9 -55°; C4-C8-O9-C10 -178°; C8-O9-C10-C11 178°    1.40
5          C2-C3-C4-O5 53°; C3-C4-O5-H18 -77°; C3-C4-C8-O9 67°; C4-C8-O9-C10 -173°; C8-O9-C10-C11 -9°     1.60

C=C[C@@H](Oc1ccccc1)S/C=C\OC:

conformer  shape                                                                                         energy above the lowest (kcal/mol)
1          C1-C2-C3-O4 -1°; C2-C3-O4-C5 -163°; C3-O4-C5-C6 2°; C2-C3-S11-C12 -61°; C3-S11-C12-C13 175°   0.00
2          C1-C2-C3-O4 -1°; C2-C3-O4-C5 -161°; C3-O4-C5-C6 -3°; C2-C3-S11-C12 -60°; C3-S11-C12-C13 163°  0.00
3          C1-C2-C3-O4 135°; C2-C3-O4-C5 -160°; C3-O4-C5-C6 -5°; C2-C3-S11-C12 71°; C3-S11-C12-C13 57°   0.21
4          C1-C2-C3-O4 -8°; C2-C3-O4-C5 -86°; C3-O4-C5-C6 13°; C2-C3-S11-C12 170°; C3-S11-C12-C13 -153°  0.84
5          C1-C2-C3-O4 122°; C2-C3-O4-C5 -163°; C3-O4-C5-C6 0°; C2-C3-S11-C12 -65°; C3-S11-C12-C13 155°  1.01